# Binding of pairs of molecules (calculated, gas phase, best geometry found, against the relaxed molecules far apart, from a machine-learned potential, ±0.4 kJ/mol)

{"pair": "C=CCCN=O with methane (C)", "binding_energy_kj_per_mol": 5, "closest_contact": "H···H 2.62 Å"}
{"pair": "C/C=C/N with acetic acid (CC(=O)O)", "binding_energy_kj_per_mol": 26, "closest_contact": "C···H 2.19 Å"}

18
C=CCCN=O and C, binding energy 5 kJ/mol
C 2.155 1.605 -1.045
C 1.327 0.750 -0.447
C -0.156 0.928 -0.370
C -0.883 -0.182 -1.124
N -2.327 -0.085 -0.808
O -3.011 0.187 -1.766
H 3.220 1.428 -1.077
H 1.784 2.507 -1.513
H 1.727 -0.148 0.013
H -0.484 0.907 0.671
H -0.439 1.896 -0.786
H -0.563 -1.156 -0.750
H -0.737 -0.116 -2.202
C -0.323 -1.703 2.240
H -0.487 -2.286 3.141
H 0.208 -2.311 1.512
H -1.281 -1.394 1.829
H 0.271 -0.826 2.482

19
C/C=C/N and CC(=O)O, binding energy 26 kJ/mol
C 1.571 -1.848 0.082
C 0.102 -1.962 -0.191
C -0.835 -1.575 0.685
N -2.207 -1.755 0.548
H 1.748 -1.324 1.020
H 2.040 -2.831 0.148
H 2.085 -1.301 -0.709
H -0.207 -2.420 -1.126
H -0.539 -1.110 1.618
H -2.766 -1.033 0.970
H -2.517 -1.969 -0.386
C 0.287 3.341 -0.462
C 0.183 1.925 0.018
O 0.282 1.571 1.166
O -0.046 1.074 -0.994
H 0.493 3.995 0.377
H 1.076 3.419 -1.206
H -0.646 3.629 -0.942
H -0.106 0.174 -0.617